## Proton affinities, computed (isolated molecules, 298.15 K, ±0.5 kcal/mol)

### OB(O)C1CCOC1F

| ion formed | atom | proton affinity (kcal/mol) |
| --- | --- | --- |
| OB(O)C1CC[OH+]C1F | O | 189.2 |
| OB([OH2+])C1CCOC1F | O | 178.3 |

### Sc1cnc(Br)nc1

| ion formed | atom | proton affinity (kcal/mol) |
| --- | --- | --- |
| Sc1cnc(Br)[nH+]c1 | N | 208.7 |
| [SH2+]c1cnc(Br)nc1 | S | 173.6 |

### O=C1OC(c2ccccc2)CC1F

| ion formed | atom | proton affinity (kcal/mol) |
| --- | --- | --- |
| [OH+]=C1OC(c2ccccc2)CC1F | O | 198.3 |
| O=C1[OH+]C(c2ccccc2)CC1F | O | 181.3 |